Conformers (calculated, isolated molecules, atoms numbered as in the SMILES, hydrogens last, ±0.4 kJ/mol):

C[C@@H]1C[C@@H](N)CCC1=O

conformer  shape               relative energy (kJ/mol)
1          C3-C4-N5-H17 -60°   0.00
2          C3-C4-N5-H17 -175°  6.46
3          C3-C4-N5-H17 58°    6.73
4          C3-C4-N5-H17 -180°  9.11
5          C3-C4-N5-H17 -55°   16.04

C[C@@H]1C[C@@H](O)CCC1=O

conformer  shape               relative energy (kJ/mol)
1          C3-C4-O5-H17 -176°  0.00
2          C3-C4-O5-H17 62°    6.75
3          C3-C4-O5-H17 -66°   14.71
4          C3-C4-O5-H17 71°    19.20
5          C3-C4-O5-H17 -53°   21.44

C[C@@H]1C[C@@H](S(C)(=O)=O)CCC1=O

conformer  shape              relative energy (kJ/mol)
1          C3-C4-S5-C6 -164°  0.00
2          C3-C4-S5-C6 -66°   0.41
3          C3-C4-S5-C6 -176°  5.13
4          C3-C4-S5-C6 -63°   5.13
5          C3-C4-S5-C6 -179°  7.32

C[C@@H]1C[C@H](S(C)(=O)=O)CCC1=O

conformer  shape             relative energy (kJ/mol)
1          C3-C4-S5-C6 -64°  0.00
2          C3-C4-S5-C6 63°   0.04
3          C3-C4-S5-C6 175°  0.06
4          C3-C4-S5-C6 57°   8.98
5          C3-C4-S5-C6 167°  10.29

C[C@@H]1C[C@@H]([N+](=O)[O-])CCC1=O

conformer  shape              relative energy (kJ/mol)
1          C3-C4-N5-O6 -113°  0.00
2          C3-C4-N5-O6 63°    3.59
3          C3-C4-N5-O6 41°    7.03

C[C@@H]1C[C@H]([N+](=O)[O-])CCC1=O

conformer  shape             relative energy (kJ/mol)
1          C3-C4-N5-O6 118°  0.00
2          C3-C4-N5-O6 52°   7.31
3          C3-C4-N5-O6 -89°  10.83